# Calculated isomers (isolated molecules, 298.15 K)

## C5H10FOP (±1.5 kJ/mol)

isomer	ΔH relative to the lowest isomer listed (kJ/mol)
CP(C)CC(=O)CF	0.0
CP(C)/C=C/OCF	64.8
CP(C)[C@@H](O)/C=C\F	70.2

## C11H10N2O2 (±1 kJ/mol)

isomer	ΔH relative to the lowest isomer listed (kJ/mol)
N#CC/C=C/C(=O)OCc1ccncc1	0.0
N#CC/C=C\C(=O)OCc1ccncc1	6.2

## C9H19NOSi (±0.9 kJ/mol)

isomer	ΔH relative to the lowest isomer listed (kJ/mol)
CN(C)/C=C/C(=O)C[Si](C)(C)C	0.0
CN(C)/C=C\C(=O)C[Si](C)(C)C	21.6

## C16H21NO4 (±4 kJ/mol)

isomer	ΔH relative to the lowest isomer listed (kJ/mol)
CO[C@@H]1COC[C@@H](CCCc2ccco2)Cc2ocnc21	0.0
C#C[C@@H]1CO[C@@H](OC)[C@@]1(CCO)Nc1cccc(OC)c1	115.0

## C10H7F3N2O2 (±3 kJ/mol)

isomer	ΔH relative to the lowest isomer listed (kJ/mol)
O=C1NC(=O)[C@@H](c2ccc(C(F)(F)F)cc2)N1	0.0
O=C1NC(=O)[C@@H](c2ccncc2)[C@@H]1C(F)(F)F	52.2
N#Cc1ccc([C@@H](NC(F)(F)F)C(=O)O)cc1	91.1
N#CCN(C(=O)O)c1ccc(C(F)(F)F)cc1	100.4

## C14H27N2OP (±1.2 kJ/mol)

isomer	ΔH relative to the lowest isomer listed (kJ/mol)
CP(C)[C@@H]1C[C@@H](/C=N\O)[C@H]2CCCCCC[C@@H]2N1	0.0
CP(C)[C@@H]1C[C@@H](/C=N\O)[C@@H]2CCCCCC[C@@H]2N1	2.1
CP(C)[C@@H]1C[C@@H](/C=N/O)[C@H]2CCCCCC[C@@H]2N1	4.5
CP(C)[C@@H]1C[C@@H](/C=N/O)[C@@H]2CCCCCC[C@@H]2N1	13.0

## C14H29N5 (±1.2 kJ/mol)

isomer	ΔH relative to the lowest isomer listed (kJ/mol)
C[C@@H](N[C@@H]1C[C@@H](N(C)C)CN1)[C@H]1N[C@H]2CCCN[C@@H]12	0.0
C[C@@H](N[C@@H]1C[C@@H](N(C)C)CN1)[C@H]1N[C@@H]2CCCN[C@H]12	1.1
C[C@@H](N[C@@H]1C[C@H](N(C)C)CN1)[C@H]1N[C@@H]2CCCN[C@H]12	2.2
C[C@@H](N[C@@H]1C[C@H](N(C)C)CN1)[C@@H]1N[C@@H]2CCCN[C@H]12	6.4

## C3H6ClNS (±1.2 kJ/mol)

isomer	ΔH relative to the lowest isomer listed (kJ/mol)
NC(=S)CCCl	0.0
CSCC(=N)Cl	43.3
S/C=N/CCCl	68.5
NCCC(=S)Cl	72.4
CSC/N=C\Cl	82.0
SC/C=N/CCl	83.9
NCC(=S)CCl	86.1
SC/N=C/CCl	88.0
CS[C@@H]1N[C@H]1Cl	140.6
CS[N@@]1C[C@H]1Cl	184.2